Calculated electron affinities of radicals (isolated molecules, 298.15 K, ±0.02 eV)

radical,anion,electron affinity (eV)
C=CO[C](C=C)S(C)=O,C=CO[C-](C=C)S(C)=O,1.814
[CH2]S(=O)C(C=C)OC=C,C=COC(C=C)S([CH2-])=O,1.986